# Conformers (computed, isolated molecules, atoms numbered as in the SMILES, hydrogens last, ±0.004 eV)

## CN(/C=C/Cl)Cc1ccc([N+](=O)[O-])cc1

conformer: shape | relative energy (eV)
- 1: C1-N2-C3-C4 -7°; C1-N2-C6-C7 67°; N2-C6-C7-C8 -137°; C9-C10-N11-O12 0° | 0.000
- 2: C1-N2-C3-C4 5°; C1-N2-C6-C7 59°; N2-C6-C7-C8 -116°; C9-C10-N11-O12 0° | 0.004
- 3: C1-N2-C3-C4 -5°; C1-N2-C6-C7 -58°; N2-C6-C7-C8 -49°; C9-C10-N11-O12 0° | 0.009
- 4: C1-N2-C3-C4 145°; C1-N2-C6-C7 151°; N2-C6-C7-C8 151°; C9-C10-N11-O12 -1° | 0.028
- 5: C1-N2-C3-C4 155°; C1-N2-C6-C7 -73°; N2-C6-C7-C8 164°; C9-C10-N11-O12 -179° | 0.061

## CN(/C=C\Cl)Cc1ccc([N+](=O)[O-])cc1

- 1: C1-N2-C3-C4 -170°; C1-N2-C6-C7 76°; N2-C6-C7-C8 40°; C9-C10-N11-O12 178° | 0.000
- 2: C1-N2-C3-C4 -167°; C1-N2-C6-C7 63°; N2-C6-C7-C8 67°; C9-C10-N11-O12 -179° | 0.008
- 3: C1-N2-C3-C4 4°; C1-N2-C6-C7 -68°; N2-C6-C7-C8 152°; C9-C10-N11-O12 179° | 0.019